Conformers (calculated, gas phase, atoms numbered as in the SMILES, hydrogens last, ±0.4 kJ/mol)

**NCC(=O)[C@@H](O)c1ccc(F)cc1**

{"conformer": "1", "shape": "H14-N1-C2-C3 57°; N1-C2-C3-O4 4°; C2-C3-C5-O6 179°; C3-C5-O6-H19 -3°; C3-C5-C7-C8 -78°; hydrogen bond O6-H···O4 1.97 Å", "delta_e_kj_per_mol": 0.0}
{"conformer": "2", "shape": "H14-N1-C2-C3 155°; N1-C2-C3-O4 -19°; C2-C3-C5-O6 169°; C3-C5-O6-H19 4°; C3-C5-C7-C8 108°; hydrogen bond O6-H···O4 1.98 Å", "delta_e_kj_per_mol": 4.4}
{"conformer": "3", "shape": "H14-N1-C2-C3 -70°; N1-C2-C3-O4 153°; C2-C3-C5-O6 -35°; C3-C5-O6-H19 55°; C3-C5-C7-C8 53°; hydrogen bond O6-H···N1 1.95 Å", "delta_e_kj_per_mol": 4.9}

**NC[C@@H](O)C(=O)CC1CC1**

{"conformer": "1", "shape": "H11-N1-C2-C3 177°; N1-C2-C3-O4 -67°; C2-C3-O4-H16 130°; C2-C3-C5-O6 -128°; C3-C5-C7-C8 53°; hydrogen bond O4-H···O6 1.96 Å", "delta_e_kj_per_mol": 0.0}
{"conformer": "2", "shape": "H11-N1-C2-C3 -81°; N1-C2-C3-O4 -53°; C2-C3-O4-H16 36°; C2-C3-C5-O6 9°; C3-C5-C7-C8 175°; hydrogen bond O4-H···N1 2.13 Å", "delta_e_kj_per_mol": 4.7}
{"conformer": "3", "shape": "H11-N1-C2-C3 -63°; N1-C2-C3-O4 -62°; C2-C3-O4-H16 118°; C2-C3-C5-O6 -113°; C3-C5-C7-C8 -164°; hydrogen bond O4-H···O6 1.98 Å", "delta_e_kj_per_mol": 4.9}
{"conformer": "4", "shape": "H11-N1-C2-C3 52°; N1-C2-C3-O4 -59°; C2-C3-O4-H16 123°; C2-C3-C5-O6 -119°; C3-C5-C7-C8 48°; hydrogen bond O4-H···O6 1.98 Å", "delta_e_kj_per_mol": 5.2}
{"conformer": "5", "shape": "H11-N1-C2-C3 -174°; N1-C2-C3-O4 60°; C2-C3-O4-H16 116°; C2-C3-C5-O6 -115°; C3-C5-C7-C8 62°; hydrogen bond O4-H···O6 1.97 Å", "delta_e_kj_per_mol": 6.6}

**NC[C@@H](O)C(=O)CCF**

{"conformer": "1", "shape": "H10-N1-C2-C3 61°; N1-C2-C3-O4 -68°; C2-C3-O4-H15 132°; C2-C3-C5-O6 -129°; C3-C5-C7-C8 170°; hydrogen bond O4-H···O6 1.98 Å", "delta_e_kj_per_mol": 0.0}
{"conformer": "2", "shape": "H10-N1-C2-C3 177°; N1-C2-C3-O4 -70°; C2-C3-O4-H15 133°; C2-C3-C5-O6 -130°; C3-C5-C7-C8 68°; hydrogen bond O4-H···O6 1.97 Å", "delta_e_kj_per_mol": 3.3}
{"conformer": "3", "shape": "H10-N1-C2-C3 159°; N1-C2-C3-O4 -52°; C2-C3-O4-H15 35°; C2-C3-C5-O6 9°; C3-C5-C7-C8 -41°; hydrogen bond O4-H···N1 2.12 Å", "delta_e_kj_per_mol": 3.7}
{"conformer": "4", "shape": "H10-N1-C2-C3 -82°; N1-C2-C3-O4 -52°; C2-C3-O4-H15 36°; C2-C3-C5-O6 8°; C3-C5-C7-C8 159°; hydrogen bond O4-H···N1 2.13 Å", "delta_e_kj_per_mol": 6.6}
{"conformer": "5", "shape": "H10-N1-C2-C3 -83°; N1-C2-C3-O4 -51°; C2-C3-O4-H15 34°; C2-C3-C5-O6 6°; C3-C5-C7-C8 106°; hydrogen bond O4-H···N1 2.11 Å", "delta_e_kj_per_mol": 8.5}

**NC[C@@H](O)C(=O)Cc1ccncc1**

{"conformer": "1", "shape": "H14-N1-C2-C3 159°; N1-C2-C3-O4 -45°; C2-C3-O4-H19 29°; C2-C3-C5-O6 54°; C3-C5-C7-C8 81°; hydrogen bond O4-H···N1 2.05 Å", "delta_e_kj_per_mol": 0.0}
{"conformer": "2", "shape": "H14-N1-C2-C3 -84°; N1-C2-C3-O4 -53°; C2-C3-O4-H19 36°; C2-C3-C5-O6 15°; C3-C5-C7-C8 -62°; hydrogen bond O4-H···N1 2.14 Å", "delta_e_kj_per_mol": 0.8}
{"conformer": "3", "shape": "H14-N1-C2-C3 -159°; N1-C2-C3-O4 52°; C2-C3-O4-H19 -36°; C2-C3-C5-O6 73°; C3-C5-C7-C8 75°; hydrogen bond O4-H···N1 2.12 Å", "delta_e_kj_per_mol": 2.1}

**NCCC(=O)[C@@H](O)CCl**

{"conformer": "1", "shape": "H10-N1-C2-C3 -171°; N1-C2-C3-C4 -71°; C2-C3-C4-O5 7°; C3-C4-C6-O7 -179°; C4-C6-O7-H17 2°; hydrogen bond O7-H···O5 1.99 Å", "delta_e_kj_per_mol": 0.0}
{"conformer": "2", "shape": "H10-N1-C2-C3 -77°; N1-C2-C3-C4 64°; C2-C3-C4-O5 11°; C3-C4-C6-O7 177°; C4-C6-O7-H17 1°; hydrogen bond O7-H···O5 1.94 Å", "delta_e_kj_per_mol": 1.4}
{"conformer": "3", "shape": "H10-N1-C2-C3 70°; N1-C2-C3-C4 -68°; C2-C3-C4-O5 -26°; C3-C4-C6-O7 165°; C4-C6-O7-H17 17°; hydrogen bond O7-H···O5 2.04 Å", "delta_e_kj_per_mol": 2.5}
{"conformer": "4", "shape": "H10-N1-C2-C3 -61°; N1-C2-C3-C4 -52°; C2-C3-C4-O5 129°; C3-C4-C6-O7 -178°; C4-C6-O7-H17 1°; hydrogen bond O7-H···O5 1.98 Å", "delta_e_kj_per_mol": 3.3}
{"conformer": "5", "shape": "H10-N1-C2-C3 73°; N1-C2-C3-C4 78°; C2-C3-C4-O5 114°; C3-C4-C6-O7 -180°; C4-C6-O7-H17 2°; hydrogen bond O7-H···O5 1.97 Å", "delta_e_kj_per_mol": 4.3}

**NCCC(=O)C(O)O**

{"conformer": "1", "shape": "H9-N1-C2-C3 79°; N1-C2-C3-C4 63°; C2-C3-C4-O5 65°; C3-C4-C6-O7 49°; C4-C6-O7-H16 34°; hydrogen bond O7-H···N1 2.04 Å; hydrogen bond O8-H···O5 2.00 Å", "delta_e_kj_per_mol": 0.0}
{"conformer": "2", "shape": "H9-N1-C2-C3 -75°; N1-C2-C3-C4 66°; C2-C3-C4-O5 2°; C3-C4-C6-O7 176°; C4-C6-O7-H16 6°; hydrogen bond O7-H···O5 1.97 Å", "delta_e_kj_per_mol": 5.5}
{"conformer": "3", "shape": "H9-N1-C2-C3 -76°; N1-C2-C3-C4 65°; C2-C3-C4-O5 3°; C3-C4-C6-O7 60°; C4-C6-O7-H16 78°; hydrogen bond O8-H···O5 1.97 Å", "delta_e_kj_per_mol": 6.1}
{"conformer": "4", "shape": "H9-N1-C2-C3 -179°; N1-C2-C3-C4 53°; C2-C3-C4-O5 -135°; C3-C4-C6-O7 56°; C4-C6-O7-H16 168°; hydrogen bond O8-H···O5 2.01 Å", "delta_e_kj_per_mol": 6.2}
{"conformer": "5", "shape": "H9-N1-C2-C3 -175°; N1-C2-C3-C4 177°; C2-C3-C4-O5 -3°; C3-C4-C6-O7 -64°; C4-C6-O7-H16 -170°; hydrogen bond O8-H···O5 2.03 Å", "delta_e_kj_per_mol": 8.8}